Relaxed molecules: calculated positions (bohr); atoms in the order of the SMILES, hydrogens last

{"atoms": ["C", "C", "C", "O", "C", "C", "C", "C", "C", "C", "C", "C", "C", "S", "C", "O", "O", "H", "H", "H", "H", "H", "H", "H", "H", "H", "H", "H", "H", "H", "H", "H", "H"],
 "positions": [[1.323, 5.363, -1.206], [1.226, 4.567, 1.178], [-0.876, 2.98, 2.2], [-2.701, 2.47, 0.365], [-3.927, 0.084, 0.657], [-2.319, -2.103, -0.141], [-0.099, -1.898, -1.322], [1.526, -4.001, -2.125], [1.161, -6.492, -1.315], [2.728, -8.416, -2.16], [4.701, -7.894, -3.822], [5.1, -5.425, -4.62], [3.529, -3.499, -3.77], [-2.342, 4.574, 4.874], [-3.648, 7.323, 3.51], [-0.36, 5.278, 6.583], [-4.387, 3.014, 5.741], [-0.144, 4.88, -2.54], [2.887, 6.504, -1.854], [2.68, 5.052, 2.528], [-0.126, 1.252, 3.064], [-4.555, -0.146, 2.607], [-5.612, 0.201, -0.522], [-3.1, -3.945, 0.306], [0.593, -0.025, -1.782], [-0.338, -6.928, 0.004], [2.418, -10.33, -1.514], [5.918, -9.397, -4.475], [6.633, -4.995, -5.9], [3.841, -1.576, -4.397], [-4.918, 6.766, 1.999], [-2.132, 8.52, 2.821], [-4.679, 8.249, 5.029]]}

Bonds of each atom but hydrogen, with their lengths:
C1: C2 2.515, H18 2.041, H19 2.042
C2: C1 2.515, C3 2.825, H20 2.043
C3: C2 2.825, O4 2.638, S14 3.441, H21 2.072
O4: C3 2.638, C5 2.698
C5: O4 2.698, C6 2.829, H22 2.062, H23 2.060
C6: C5 2.829, C7 2.523, H24 2.050
C7: C6 2.523, C8 2.776, H25 2.049
C8: C7 2.776, C9 2.645, C13 2.640
C9: C8 2.645, C10 2.621, H26 2.044
C10: C9 2.621, C11 2.632, H27 2.044
C11: C10 2.632, C12 2.625, H28 2.041
C12: C11 2.625, C13 2.627, H29 2.043
C13: C8 2.640, C12 2.627, H30 2.047
S14: C3 3.441, C15 3.335, O16 2.710, O17 2.714
C15: S14 3.335, H31 2.051, H32 2.051, H33 2.056
O16: S14 2.710
O17: S14 2.714

Double bonds: C1=C2, C6=C7, S14=O16, S14=O17
Aromatic bonds: C8:C9, C8:C13, C9:C10, C10:C11, C11:C12, C12:C13

SMILES: C=C[C@H](OC/C=C/c1ccccc1)S(C)(=O)=O

{"atoms": ["N", "C", "Br", "C", "C", "C", "O", "H", "H", "H", "H", "H", "H", "H", "H"],
 "positions": [[-2.774, -1.943, -3.242], [-2.171, -0.3, -1.239], [-3.348, 3.296, -1.883], [0.644, -0.224, -0.727], [1.296, 1.23, 1.614], [3.243, 0.328, 3.351], [0.623, 0.0, 3.93], [-1.859, -1.484, -4.854], [-4.648, -2.009, -3.59], [-3.232, -0.788, 0.446], [1.619, 0.573, -2.363], [1.257, -2.179, -0.491], [0.874, 3.232, 1.593], [4.225, 1.667, 4.545], [4.25, -1.398, 2.913]]}

Bonds of each atom but hydrogen, with their lengths:
N1: C2 2.660, H8 1.910, H9 1.907
C2: N1 2.660, Br3 3.838, C4 2.862, H10 2.050
Br3: C2 3.838
C4: C2 2.862, C5 2.832, H11 2.065, H12 2.062
C5: C4 2.832, C6 2.761, O7 2.707, H13 2.046
C6: C5 2.761, O7 2.703, H14 2.045, H15 2.046
O7: C5 2.707, C6 2.703

SMILES: N[C@H](Br)C[C@@H]1CO1

{"atoms": ["C", "O", "C", "C", "O", "O", "C", "C", "C", "C", "C", "O", "H", "H", "H", "H", "H", "H", "H", "H", "H", "H", "H", "H", "H", "H"],
 "positions": [[2.023, -5.743, -2.837], [4.143, -4.63, -1.636], [3.469, -3.207, 0.469], [2.244, -0.703, -0.194], [1.892, 0.098, -2.289], [1.594, 0.513, 1.944], [0.188, 2.824, 1.65], [0.914, 4.504, 3.843], [-2.63, 2.202, 1.656], [-3.367, 0.401, -0.448], [-3.916, 1.536, -2.994], [-3.47, -1.856, -0.059], [2.754, -6.872, -4.386], [1.0, -6.962, -1.519], [0.738, -4.31, -3.571], [5.179, -2.809, 1.545], [2.156, -4.22, 1.711], [0.733, 3.68, -0.142], [-0.106, 6.289, 3.734], [2.93, 4.896, 3.807], [0.451, 3.587, 5.627], [-3.104, 1.316, 3.452], [-3.673, 3.972, 1.473], [-4.296, 0.048, -4.354], [-2.299, 2.647, -3.616], [-5.54, 2.796, -2.858]]}

Bonds of each atom but hydrogen, with their lengths:
C1: O2 2.679, H13 2.051, H14 2.066, H15 2.060
O2: C1 2.679, C3 2.629
C3: O2 2.629, C4 2.865, H16 2.059, H17 2.072
C4: C3 2.865, O5 2.270, O6 2.544
O5: C4 2.270
O6: C4 2.544, C7 2.721
C7: O6 2.721, C8 2.856, C9 2.886, H18 2.059
C8: C7 2.856, H19 2.059, H20 2.054, H21 2.059
C9: C7 2.886, C10 2.866, H22 2.058, H23 2.063
C10: C9 2.866, C11 2.841, O12 2.293
C11: C10 2.841, H24 2.051, H25 2.058, H26 2.060
O12: C10 2.293

Double bonds: C4=O5, C10=O12

SMILES: COCC(=O)O[C@H](C)CC(C)=O

{"atoms": ["C", "C", "C", "C", "N", "C", "O", "C", "C", "F", "F", "F", "H", "H", "H", "H", "H", "H", "H", "H", "H", "H"],
 "positions": [[3.067, 3.176, -0.135], [0.476, 1.94, 0.122], [-1.527, 3.544, -1.189], [0.554, -0.684, -1.045], [2.576, -2.368, -0.144], [1.049, -4.396, 0.323], [1.445, -6.544, 0.919], [-1.336, -2.816, -0.282], [-3.073, -2.477, 1.94], [-4.835, -0.706, 1.516], [-1.841, -1.81, 4.043], [-4.287, -4.631, 2.429], [3.028, 5.09, 0.619], [4.513, 2.127, 0.889], [3.624, 3.294, -2.121], [0.029, 1.775, 2.127], [-1.622, 5.413, -0.331], [-1.047, 3.793, -3.18], [-3.395, 2.697, -1.076], [0.594, -0.488, -3.103], [4.448, -2.349, -0.481], [-2.439, -3.577, -1.839]]}

Bonds of each atom but hydrogen, with their lengths:
C1: C2 2.882, H13 2.058, H14 2.059, H15 2.066
C2: C1 2.882, C3 2.882, C4 2.873, H16 2.061
C3: C2 2.882, H17 2.059, H18 2.063, H19 2.054
C4: C2 2.873, N5 2.781, C8 2.950, H20 2.068
N5: C4 2.781, C6 2.581, H21 1.902
C6: N5 2.581, O7 2.264, C8 2.924
O7: C6 2.264
C8: C4 2.950, C6 2.924, C9 2.841, H22 2.054
C9: C8 2.841, F10 2.534, F11 2.527, F12 2.520
F10: C9 2.534
F11: C9 2.527
F12: C9 2.520

Double bond: C6=O7

SMILES: CC(C)[C@H]1NC(=O)[C@H]1C(F)(F)F

{"atoms": ["C", "S", "C", "C", "O", "N", "C", "O", "C", "C", "C", "O", "H", "H", "H", "H", "H", "H", "H", "H", "H", "H", "H"],
 "positions": [[-4.723, 3.582, 0.68], [-3.249, 1.285, -1.36], [-0.981, -0.085, 0.788], [-2.21, -1.81, 2.734], [-3.909, -1.306, 4.163], [-0.968, -4.104, 2.621], [0.937, -4.225, 0.833], [2.322, -6.001, 0.519], [0.919, -1.754, -0.638], [3.571, -0.675, -0.942], [3.726, 1.489, -2.824], [2.431, 3.692, -2.019], [-5.652, 2.639, 2.246], [-6.105, 4.575, -0.47], [-3.323, 4.919, 1.37], [-0.021, 1.443, 1.787], [-1.38, -5.554, 3.786], [0.168, -2.232, -2.508], [4.806, -2.202, -1.576], [4.271, -0.034, 0.891], [3.023, 0.861, -4.666], [5.695, 2.037, -3.062], [0.654, 3.457, -2.353]]}

Bonds of each atom but hydrogen, with their lengths:
C1: S2 3.407, H13 2.051, H14 2.054, H15 2.055
S2: C1 3.407, C3 3.411
C3: S2 3.411, C4 2.876, C9 2.903, H16 2.063
C4: C3 2.876, O5 2.277, N6 2.611
O5: C4 2.277
N6: C4 2.611, C7 2.615, H17 1.905
C7: N6 2.615, O8 2.274, C9 2.876
O8: C7 2.274
C9: C3 2.903, C7 2.876, C10 2.879, H18 2.071
C10: C9 2.879, C11 2.872, H19 2.064, H20 2.064
C11: C10 2.872, O12 2.679, H21 2.069, H22 2.058
O12: C11 2.679, H23 1.823

Double bonds: C4=O5, C7=O8

SMILES: CS[C@H]1C(=O)NC(=O)[C@@H]1CCO

{"atoms": ["C", "C", "O", "C", "N", "C", "C", "O", "C", "C", "C", "C", "N", "C", "C", "H", "H", "H", "H", "H", "H", "H", "H", "H", "H", "H", "H", "H", "H"],
 "positions": [[-0.71, -7.086, 3.123], [0.159, -4.598, 2.076], [0.346, -2.707, 3.343], [0.803, -4.579, -0.733], [0.751, -2.077, -1.811], [3.079, -0.631, -1.763], [-1.598, -1.043, -2.037], [-3.487, -2.28, -1.54], [-1.805, 1.662, -2.953], [-1.047, 3.593, -0.996], [-0.099, 5.938, -1.721], [0.551, 7.686, 0.126], [0.336, 7.255, 2.604], [-0.575, 5.002, 3.279], [-1.289, 3.129, 1.579], [0.429, -8.639, 2.394], [-2.649, -7.393, 2.491], [-0.655, -7.054, 5.174], [-0.528, -5.796, -1.727], [2.695, -5.371, -0.961], [2.883, 1.084, -2.872], [4.589, -1.759, -2.591], [3.594, -0.115, 0.166], [-0.7, 1.941, -4.67], [-3.789, 1.918, -3.439], [0.139, 6.407, -3.696], [1.293, 9.516, -0.407], [-0.735, 4.663, 5.29], [-1.977, 1.335, 2.273]]}

Bonds of each atom but hydrogen, with their lengths:
C1: C2 2.836, H16 2.059, H17 2.062, H18 2.052
C2: C1 2.836, O3 2.284, C4 2.882
O3: C2 2.284
C4: C2 2.882, N5 2.725, H19 2.059, H20 2.064
N5: C4 2.725, C6 2.741, C7 2.576
C6: N5 2.741, H21 2.052, H22 2.059, H23 2.062
C7: N5 2.576, O8 2.312, C9 2.863
O8: C7 2.312
C9: C7 2.863, C10 2.852, H24 2.061, H25 2.059
C10: C9 2.852, C11 2.631, C15 2.628
C11: C10 2.631, C12 2.625, H26 2.044
C12: C11 2.625, N13 2.524, H27 2.045
N13: C12 2.524, C14 2.522
C14: N13 2.522, C15 2.628, H28 2.046
C15: C10 2.628, C14 2.628, H29 2.043

Double bonds: C2=O3, C7=O8
Aromatic bonds: C10:C11, C10:C15, C11:C12, C12:N13, N13:C14, C14:C15

SMILES: CC(=O)CN(C)C(=O)Cc1ccncc1

{"atoms": ["N", "C", "O", "C", "C", "O", "N", "C", "C", "O", "O", "H", "H", "H", "H", "H", "H", "H", "H"],
 "positions": [[4.6, 1.872, -3.975], [4.928, -0.193, -2.516], [6.281, -1.966, -3.07], [3.564, -0.134, 0.027], [0.921, 0.947, -0.036], [0.421, 2.999, -0.986], [-0.878, -0.482, 1.061], [-3.451, 0.38, 1.176], [-5.01, -1.565, 2.536], [-4.205, -3.521, 3.369], [-7.431, -0.848, 2.705], [3.24, 3.125, -3.517], [5.383, 1.863, -5.703], [3.605, -2.047, 0.771], [4.672, 1.069, 1.283], [-0.491, -2.182, 1.823], [-3.599, 2.18, 2.167], [-4.236, 0.68, -0.707], [-8.318, -2.175, 3.59]]}

Bonds of each atom but hydrogen, with their lengths:
N1: C2 2.550, H12 1.905, H13 1.897
C2: N1 2.550, O3 2.298, C4 2.886
O3: C2 2.298
C4: C2 2.886, C5 2.856, H14 2.053, H15 2.062
C5: C4 2.856, O6 2.316, N7 2.546
O6: C5 2.316
N7: C5 2.546, C8 2.716, H16 1.903
C8: N7 2.716, C9 2.840, H17 2.060, H18 2.062
C9: C8 2.840, O10 2.273, O11 2.531
O10: C9 2.273
O11: C9 2.531, H19 1.825

Double bonds: C2=O3, C5=O6, C9=O10

SMILES: NC(=O)CC(=O)NCC(=O)O

{"atoms": ["C", "C", "C", "O", "C", "C", "C", "C", "C", "C", "C", "C", "N", "C", "C", "C", "F", "F", "H", "H", "H", "H", "H", "H", "H", "H", "H", "H", "H", "H", "H"],
 "positions": [[-2.328, -6.606, -2.619], [-0.433, -6.464, -0.973], [1.885, -4.881, -1.366], [1.821, -3.668, -3.735], [2.658, -1.105, -3.688], [0.802, 0.554, -2.353], [1.404, 1.948, -0.334], [-0.302, 3.613, 1.081], [0.727, 5.299, 2.834], [-0.797, 6.927, 4.211], [-3.408, 6.872, 3.855], [-5.006, 8.536, 5.274], [-6.303, 9.878, 6.418], [-4.47, 5.184, 2.123], [-2.928, 3.574, 0.757], [4.246, -6.511, -1.28], [6.335, -5.023, -1.401], [4.355, -7.772, 0.953], [-2.278, -5.561, -4.371], [-3.953, -7.776, -2.232], [-0.484, -7.525, 0.775], [2.044, -3.506, 0.175], [2.816, -0.574, -5.67], [4.523, -0.96, -2.82], [-1.103, 0.552, -3.109], [3.344, 1.898, 0.335], [2.751, 5.337, 3.115], [0.016, 8.231, 5.553], [-6.496, 5.139, 1.873], [-3.774, 2.257, -0.553], [4.329, -7.87, -2.822]]}

Bonds of each atom but hydrogen, with their lengths:
C1: C2 2.514, H19 2.041, H20 2.039
C2: C1 2.514, C3 2.834, H21 2.045
C3: C2 2.834, O4 2.662, C16 2.870, H22 2.071
O4: C3 2.662, C5 2.697
C5: O4 2.697, C6 2.825, H23 2.058, H24 2.062
C6: C5 2.825, C7 2.526, H25 2.050
C7: C6 2.526, C8 2.772, H26 2.053
C8: C7 2.772, C9 2.641, C15 2.646
C9: C8 2.641, C10 2.621, H27 2.044
C10: C9 2.621, C11 2.636, H28 2.040
C11: C10 2.636, C12 2.709, C14 2.641
C12: C11 2.709, N13 2.189
N13: C12 2.189
C14: C11 2.641, C15 2.615, H29 2.042
C15: C8 2.646, C14 2.615, H30 2.041
C16: C3 2.870, F17 2.568, F18 2.567, H31 2.057
F17: C16 2.568
F18: C16 2.567

Double bonds: C1=C2, C6=C7
Triple bond: C12#N13
Aromatic bonds: C8:C9, C8:C15, C9:C10, C10:C11, C11:C14, C14:C15

SMILES: C=C[C@H](OC/C=C/c1ccc(C#N)cc1)C(F)F